# Calculated electron affinities of radicals (gas phase, 298.15 K, ±0.7 kcal/mol)

{"radical": "Cc1ccc(NCOCc2cccnc2)cc1[NH]", "anion": "Cc1ccc(NCOCc2cccnc2)cc1[NH-]", "electron_affinity_kcal_per_mol": 42.3}
{"radical": "Cc1ccc([N]COCc2cccnc2)cc1N", "anion": "Cc1ccc([N-]COCc2cccnc2)cc1N", "electron_affinity_kcal_per_mol": 48.0}